Proton affinities of NC(CCl)C[N+](=O)[O-] (calculated, isolated molecules, 298.15 K, from a machine-learned potential, ±0.5 kcal/mol):

ion formed: atom, proton affinity (kcal/mol)
[NH3+]C(CCl)C[N+](=O)[O-]: N, 211.3